Bond dissociation enthalpies of OCc1nnns1, calculated (gas phase, 298.15 K, machine-learned potential, ±0.4 kcal/mol)

bond,radicals formed,bond dissociation enthalpy (kcal/mol)
C-H,O[CH]c1nnns1 + [H],79.8
C-O,[OH] + [CH2]c1nnns1,82.8
C-C,[CH2]O + [c]1nnns1,103.9
O-H,[O]Cc1nnns1 + [H],106.2